## Computed bond strengths (isolated molecules, 298.15 K, machine-learned potential, ±2 kJ/mol)

### COC(=O)c1cnc(Cc2ccccc2)nc1

bond,radicals formed,bond dissociation enthalpy (kJ/mol)
C-O,[CH3] (methyl radical) + [O]C(=O)c1cnc(Cc2ccccc2)nc1,374
C-O,C[O] (methoxy radical) + O=[C]c1cnc(Cc2ccccc2)nc1,424
C-C,CO[C]=O + [c]1cnc(Cc2ccccc2)nc1,455
C-C,COC(=O)c1cn[c]nc1 + [CH2]c1ccccc1 (benzyl radical),380
C-C,[CH2]c1ncc(C(=O)OC)cn1 + [c]1ccccc1 (phenyl radical),389
C-H,[CH2]OC(=O)c1cnc(Cc2ccccc2)nc1 + [H] (hydrogen atom),417
C-H,COC(=O)c1[c]nc(Cc2ccccc2)nc1 + [H] (hydrogen atom),449
C-H,COC(=O)c1cnc([CH]c2ccccc2)nc1 + [H] (hydrogen atom),342
C-H,COC(=O)c1cnc(Cc2[c]cccc2)nc1 + [H] (hydrogen atom),473
C-H,COC(=O)c1cnc(Cc2c[c]ccc2)nc1 + [H] (hydrogen atom),471
C-H,COC(=O)c1cnc(Cc2cc[c]cc2)nc1 + [H] (hydrogen atom),472

### COC(=O)c1cnc(Cl)nc1

bond,radicals formed,bond dissociation enthalpy (kJ/mol)
C-O,[CH3] (methyl radical) + [O]C(=O)c1cnc(Cl)nc1,378
C-O,C[O] (methoxy radical) + O=[C]c1cnc(Cl)nc1,427
C-C,CO[C]=O + Clc1nc[c]cn1,456
C-Cl,COC(=O)c1cn[c]nc1 + [Cl] (chlorine atom),392
C-H,[CH2]OC(=O)c1cnc(Cl)nc1 + [H] (hydrogen atom),417
C-H,COC(=O)c1[c]nc(Cl)nc1 + [H] (hydrogen atom),454

### COC(=O)c1cnc(N(C)C)nc1

bond,radicals formed,bond dissociation enthalpy (kJ/mol)
C-O,[CH3] (methyl radical) + CN(C)c1ncc(C([O])=O)cn1,368
C-O,C[O] (methoxy radical) + CN(C)c1ncc([C]=O)cn1,419
C-C,CO[C]=O + CN(C)c1nc[c]cn1,468
C-N,COC(=O)c1cn[c]nc1 + C[N]C,442
C-N,C[N]c1ncc(C(=O)OC)cn1 + [CH3] (methyl radical),357
C-H,[CH2]OC(=O)c1cnc(N(C)C)nc1 + [H] (hydrogen atom),415
C-H,COC(=O)c1[c]nc(N(C)C)nc1 + [H] (hydrogen atom),446
C-H,[CH2]N(C)c1ncc(C(=O)OC)cn1 + [H] (hydrogen atom),382

### COC(=O)c1cnc(S)nc1

bond,radicals formed,bond dissociation enthalpy (kJ/mol)
C-O,[CH3] (methyl radical) + [O]C(=O)c1cnc(S)nc1,375
C-O,C[O] (methoxy radical) + O=[C]c1cnc(S)nc1,425
C-C,CO[C]=O + Sc1nc[c]cn1,458
C-S,COC(=O)c1cn[c]nc1 + [SH] (sulfanyl radical),369
C-H,[CH2]OC(=O)c1cnc(S)nc1 + [H] (hydrogen atom),417
C-H,COC(=O)c1[c]nc(S)nc1 + [H] (hydrogen atom),452
S-H,COC(=O)c1cnc([S])nc1 + [H] (hydrogen atom),375

### COC(=O)c1cnc([N+](=O)[O-])nc1

bond,radicals formed,bond dissociation enthalpy (kJ/mol)
C-O,[CH3] (methyl radical) + [O]C(=O)c1cnc([N+](=O)[O-])nc1,382
C-O,C[O] (methoxy radical) + O=[C]c1cnc([N+](=O)[O-])nc1,430
C-C,CO[C]=O + O=[N+]([O-])c1nc[c]cn1,457
C-H,[CH2]OC(=O)c1cnc([N+](=O)[O-])nc1 + [H] (hydrogen atom),419
C-H,COC(=O)c1[c]nc([N+](=O)[O-])nc1 + [H] (hydrogen atom),460
C-N,COC(=O)c1cn[c]nc1 + O=[N+][O-],266

### COC(=O)c1ncc(-c2ccccc2)cn1

bond,radicals formed,bond dissociation enthalpy (kJ/mol)
C-O,[CH3] (methyl radical) + [O]C(=O)c1ncc(-c2ccccc2)cn1,360
C-O,C[O] (methoxy radical) + O=[C]c1ncc(-c2ccccc2)cn1,413
C-C,CO[C]=O + [c]1ncc(-c2ccccc2)cn1,411
C-C,COC(=O)c1nc[c]cn1 + [c]1ccccc1 (phenyl radical),503
C-H,[CH2]OC(=O)c1ncc(-c2ccccc2)cn1 + [H] (hydrogen atom),414
C-H,COC(=O)c1n[c]c(-c2ccccc2)cn1 + [H] (hydrogen atom),444
C-H,COC(=O)c1ncc(-c2[c]cccc2)cn1 + [H] (hydrogen atom),472
C-H,COC(=O)c1ncc(-c2c[c]ccc2)cn1 + [H] (hydrogen atom),473
C-H,COC(=O)c1ncc(-c2cc[c]cc2)cn1 + [H] (hydrogen atom),474